**Conformers (calculated, isolated molecules, atoms numbered as in the SMILES, hydrogens last, from a machine-learned potential, ±0.1 kcal/mol)**

O=C(OCCl)c1cccc([N+](=O)[O-])c1

conformer,shape,relative energy (kcal/mol)
1,O1-C2-O3-C4 -3°; C2-O3-C4-Cl5 -84°; O1-C2-C6-C7 -1°; C9-C10-N11-O12 179°,0.00
2,O1-C2-O3-C4 0°; C2-O3-C4-Cl5 179°; O1-C2-C6-C7 0°; C9-C10-N11-O12 179°,1.58
3,O1-C2-O3-C4 0°; C2-O3-C4-Cl5 180°; O1-C2-C6-C7 -180°; C9-C10-N11-O12 180°,1.68

C#CCC(=N)CC(C)C

conformer,shape,relative energy (kcal/mol)
1,C2-C3-C4-N5 -3°; C3-C4-C6-C7 61°; C4-C6-C7-C8 179°,0.00
2,C2-C3-C4-N5 136°; C3-C4-C6-C7 -57°; C4-C6-C7-C8 176°,0.41
3,C2-C3-C4-N5 -119°; C3-C4-C6-C7 -163°; C4-C6-C7-C8 -170°,1.24
4,C2-C3-C4-N5 -6°; C3-C4-C6-C7 -100°; C4-C6-C7-C8 57°,1.29
5,C2-C3-C4-N5 -123°; C3-C4-C6-C7 111°; C4-C6-C7-C8 177°,1.75

CC(=O)[C@H]1CN(C#N)CCO1

conformer,shape,relative energy (kcal/mol)
1,C1-C2-C4-C5 -152°,0.00
2,C1-C2-C4-C5 -143°,0.01

N#C[C@H]1CCC[C@H]2CCCC[C@@]2(CC(=O)c2ccccn2)CN1

conformer,shape,relative energy (kcal/mol)
1,C11-C12-C13-C14 -167°; C12-C13-C14-O15 -49°; C13-C14-C16-C17 177°; C6 on C7 axial; C13 on C12 axial; C22 on C12 equatorial,0.00
2,C11-C12-C13-C14 -167°; C12-C13-C14-O15 -57°; C13-C14-C16-C17 -174°; C6 on C7 axial; C13 on C12 axial; C22 on C12 equatorial,0.03
3,C11-C12-C13-C14 -106°; C12-C13-C14-O15 103°; C13-C14-C16-C17 171°; C6 on C7 axial; C13 on C12 axial; C22 on C12 equatorial; hydrogen bond N23-H···N21 2.30 Å,3.40
4,C11-C12-C13-C14 56°; C12-C13-C14-O15 77°; C13-C14-C16-C17 178°; C6 on C7 equatorial; C13 on C12 equatorial; C22 on C12 axial,3.83
5,C11-C12-C13-C14 -179°; C12-C13-C14-O15 -75°; C13-C14-C16-C17 177°; C6 on C7 equatorial; C13 on C12 equatorial; C22 on C12 axial,3.84

N#C[C@H]1CCC[C@@H]2CCCC[C@]2(CC(=O)c2ccccn2)CN1

conformer,shape,relative energy (kcal/mol)
1,C11-C12-C13-C14 -158°; C12-C13-C14-O15 95°; C13-C14-C16-C17 163°; C6 on C7 axial; C13 on C12 axial; C22 on C12 equatorial,0.00
2,C11-C12-C13-C14 154°; C12-C13-C14-O15 -104°; C13-C14-C16-C17 -154°; C6 on C7 axial; C13 on C12 axial; C22 on C12 equatorial,0.38
3,C11-C12-C13-C14 -62°; C12-C13-C14-O15 78°; C13-C14-C16-C17 179°; C6 on C7 axial; C13 on C12 axial; C22 on C12 equatorial; hydrogen bond N23-H···N21 2.24 Å,0.83
4,C11-C12-C13-C14 -58°; C12-C13-C14-O15 4°; C13-C14-C16-C17 -178°; C6 on C7 axial; C13 on C12 axial; C22 on C12 equatorial,0.95
5,C11-C12-C13-C14 -54°; C12-C13-C14-O15 -7°; C13-C14-C16-C17 175°; C6 on C7 axial; C13 on C12 axial; C22 on C12 equatorial,2.01

COC(=O)[C@H]1CN[C@@H](NN)C[C@H]1CCO

conformer,shape,relative energy (kcal/mol)
1,C1-O2-C3-O4 -2°; O2-C3-C5-C6 140°; N7-C8-N9-N10 -167°; C8-N9-N10-H25 89°; C11-C12-C13-C14 -173°; C3 on C5 axial; N9 on C8 equatorial; C13 on C12 equatorial,0.00
2,C1-O2-C3-O4 0°; O2-C3-C5-C6 -55°; N7-C8-N9-N10 -52°; C8-N9-N10-H25 -90°; C11-C12-C13-C14 -174°; C3 on C5 axial; N9 on C8 equatorial; C13 on C12 equatorial,0.58
3,C1-O2-C3-O4 -1°; O2-C3-C5-C6 131°; N7-C8-N9-N10 -166°; C8-N9-N10-H25 -87°; C11-C12-C13-C14 -66°; C3 on C5 axial; N9 on C8 equatorial; C13 on C12 equatorial,1.33
4,C1-O2-C3-O4 0°; O2-C3-C5-C6 -48°; N7-C8-N9-N10 -51°; C8-N9-N10-H25 26°; C11-C12-C13-C14 45°; C3 on C5 axial; N9 on C8 equatorial; C13 on C12 equatorial; hydrogen bond N10-H···N7 2.30 Å,2.56
5,C1-O2-C3-O4 1°; O2-C3-C5-C6 -57°; N7-C8-N9-N10 -63°; C8-N9-N10-H25 73°; C11-C12-C13-C14 -66°; C3 on C5 axial; N9 on C8 equatorial; C13 on C12 equatorial,2.89